## Bonds broken and formed, calculated (gas phase, 298.15 K, bond dissociation enthalpies in kcal/mol, machine-learned potential, ±0.5 kcal/mol)

CN(C)CC(O)O + hydrogen peroxide, OO → OC(O)O + CN(C)CO: ΔH -61.1 kcal/mol
  broken: C-C in CN(C)CC(O)O 84.5, O-O in hydrogen peroxide, OO 50.1
  formed: C-O in OC(O)O 105.5, C-O in CN(C)CO 90.2